## Computed conformers of Cc1ccc2c(c1)SC[C@H]2CCO (gas phase, atoms numbered as in the SMILES, hydrogens last, ±0.1 kcal/mol)

conformer: shape, relative energy (kcal/mol)
1: C9-C10-C11-C12 -72°; C10-C11-C12-O13 -61°; C11-C12-O13-H27 -67°, 0.00
2: C9-C10-C11-C12 -57°; C10-C11-C12-O13 -59°; C11-C12-O13-H27 -179°, 0.03
3: C9-C10-C11-C12 59°; C10-C11-C12-O13 75°; C11-C12-O13-H27 -66°, 0.50
4: C9-C10-C11-C12 -180°; C10-C11-C12-O13 173°; C11-C12-O13-H27 174°, 0.73
5: C9-C10-C11-C12 -61°; C10-C11-C12-O13 -175°; C11-C12-O13-H27 -63°, 0.76